# Enthalpies of isomers, computed (gas phase, 298.15 K)

## C4H6O3 (±0.007 eV)

isomer: ΔH relative to the lowest isomer listed (eV)
C/C(O)=C/C(=O)O: 0.000
C/C(O)=C\C(=O)O: 0.385

## C18H21N (±0.04 eV)

c1ccc(CCCc2nccc3c2CCCC3)cc1: 0.000
c1ccc(CCCc2ccc3c(c2)NCCC3)cc1: 0.128

## C10H17NS (±0.01 eV)

C1CC[C@@]23NCC[C@@H]2SC[C@H]3C1: 0.000
C1CC[C@@]23NCC[C@@H]2SC[C@@H]3C1: 0.003
C1CC[C@@]23NCC[C@H]2SC[C@H]3C1: 0.471
C1CC[C@@]23NCC[C@H]2SC[C@@H]3C1: 1.395

## C14H22ClN5OS (±0.04 eV)

CN(c1nc(C(N)=O)ns1)[C@@H]1CC[C@@H]2[C@H](CNCC[C@@H]2Cl)C1: 0.000
CN(CCl)c1nc(C#C[C@@H]2CCC[C@H]2N(C)COCN)ns1: 2.994